Conformers, computed (isolated molecules, atoms numbered as in the SMILES, hydrogens last, ±0.004 eV):

OCCc1nnsc1B(O)OCC1CCCC1

conformer	shape	ΔE (eV)
1	H18-O1-C2-C3 170°; O1-C2-C3-C4 -65°; C2-C3-C4-N5 -78°; S7-C8-B9-O10 133°; C8-B9-O10-H23 -3°; hydrogen bond O10-H···O1 1.83 Å	0.000
2	H18-O1-C2-C3 50°; O1-C2-C3-C4 -71°; C2-C3-C4-N5 53°; S7-C8-B9-O10 18°; C8-B9-O10-H23 3°; hydrogen bond O1-H···N5 2.11 Å	0.033
3	H18-O1-C2-C3 -62°; O1-C2-C3-C4 69°; C2-C3-C4-N5 -25°; S7-C8-B9-O10 -179°; C8-B9-O10-H23 180°; hydrogen bond O1-H···N5 2.09 Å	0.045
4	H18-O1-C2-C3 56°; O1-C2-C3-C4 -71°; C2-C3-C4-N5 39°; S7-C8-B9-O10 178°; C8-B9-O10-H23 -180°; hydrogen bond O1-H···N5 2.08 Å	0.101

NCc1ccnc(B(O)O)c1

conformer	shape	ΔE (eV)
1	H12-N1-C2-C3 -70°; N1-C2-C3-C4 -29°; N6-C7-B8-O9 0°; C7-B8-O9-H18 0°; C7-B8-O10-H19 180°; hydrogen bond O9-H···N6 2.22 Å	0.000
2	H12-N1-C2-C3 -58°; N1-C2-C3-C4 -92°; N6-C7-B8-O9 0°; C7-B8-O9-H18 0°; C7-B8-O10-H19 179°; hydrogen bond O9-H···N6 2.22 Å	0.021
3	H12-N1-C2-C3 68°; N1-C2-C3-C4 30°; N6-C7-B8-O9 0°; C7-B8-O9-H18 -179°; C7-B8-O10-H19 180°	0.394
4	H12-N1-C2-C3 -57°; N1-C2-C3-C4 98°; N6-C7-B8-O9 -178°; C7-B8-O9-H18 -180°; C7-B8-O10-H19 -180°	0.403

COc1ccncc1CN

conformer	shape	ΔE (eV)
1	C1-O2-C3-C4 2°; C7-C8-C9-N10 111°; C8-C9-N10-H19 60°	0.000
2	C1-O2-C3-C4 -1°; C7-C8-C9-N10 -111°; C8-C9-N10-H19 177°	0.048
3	C1-O2-C3-C4 0°; C7-C8-C9-N10 -7°; C8-C9-N10-H19 -70°	0.059
4	C1-O2-C3-C4 1°; C7-C8-C9-N10 -99°; C8-C9-N10-H19 65°	0.078

CO/C(CCCO)=N/CC#N

conformer	shape	ΔE (eV)
1	C1-O2-C3-C4 179°; O2-C3-C4-C5 -68°; C3-C4-C5-C6 -61°; C4-C5-C6-O7 -57°; C5-C6-O7-H21 -68°	0.000
2	C1-O2-C3-C4 -173°; O2-C3-C4-C5 104°; C3-C4-C5-C6 -52°; C4-C5-C6-O7 67°; C5-C6-O7-H21 62°	0.021
3	C1-O2-C3-C4 -179°; O2-C3-C4-C5 67°; C3-C4-C5-C6 60°; C4-C5-C6-O7 57°; C5-C6-O7-H21 72°	0.048
4	C1-O2-C3-C4 -177°; O2-C3-C4-C5 99°; C3-C4-C5-C6 174°; C4-C5-C6-O7 -61°; C5-C6-O7-H21 -177°	0.056
5	C1-O2-C3-C4 178°; O2-C3-C4-C5 -102°; C3-C4-C5-C6 65°; C4-C5-C6-O7 64°; C5-C6-O7-H21 -171°	0.077